**Calculated conformers of NC(=O)N1CCN(Br)CC1 (isolated molecules, atoms numbered as in the SMILES, hydrogens last, ±0.4 kJ/mol)**

| conformer | shape | ΔE (kJ/mol) |
| --- | --- | --- |
| 1 | H11-N1-C2-O3 145°; N1-C2-N4-C5 -173° | 0.00 |
| 2 | H11-N1-C2-O3 145°; N1-C2-N4-C5 167° | 1.69 |
| 3 | H11-N1-C2-O3 -14°; N1-C2-N4-C5 172° | 5.07 |
| 4 | H11-N1-C2-O3 -145°; N1-C2-N4-C5 -166° | 6.73 |
| 5 | H11-N1-C2-O3 13°; N1-C2-N4-C5 -8° | 25.87 |